# Conformers (computed, gas phase, atoms numbered as in the SMILES, hydrogens last, ±0.1 kcal/mol)

## C=C(C)C[C@](O)(C#N)C(C)(C)C

conformer: shape | energy above the lowest (kcal/mol)
1: C1-C2-C4-C5 -87°; C2-C4-C5-O6 56°; C4-C5-O6-H20 -44°; C4-C5-C9-C10 -179° | 0.00
2: C1-C2-C4-C5 80°; C2-C4-C5-O6 41°; C4-C5-O6-H20 -59°; C4-C5-C9-C10 56° | 1.73
3: C1-C2-C4-C5 122°; C2-C4-C5-O6 180°; C4-C5-O6-H20 -172°; C4-C5-C9-C10 -49° | 3.33
4: C1-C2-C4-C5 111°; C2-C4-C5-O6 67°; C4-C5-O6-H20 50°; C4-C5-C9-C10 -179° | 4.70

## C=C(C)C[C@](O)(C#N)CC(=O)O

1: C1-C2-C4-C5 96°; C2-C4-C5-O6 61°; C4-C5-O6-H20 173°; C4-C5-C9-C10 -178°; C5-C9-C10-O11 25°; hydrogen bond O6-H···O11 1.96 Å | 0.00
2: C1-C2-C4-C5 -81°; C2-C4-C5-O6 -175°; C4-C5-O6-H20 177°; C4-C5-C9-C10 -175°; C5-C9-C10-O11 20°; hydrogen bond O6-H···O11 1.97 Å | 0.39
3: C1-C2-C4-C5 -90°; C2-C4-C5-O6 56°; C4-C5-O6-H20 -44°; C4-C5-C9-C10 64°; C5-C9-C10-O11 -7° | 1.06
4: C1-C2-C4-C5 -18°; C2-C4-C5-O6 -179°; C4-C5-O6-H20 176°; C4-C5-C9-C10 -174°; C5-C9-C10-O11 19°; hydrogen bond O6-H···O11 1.98 Å | 1.28

## C=C(C)C[C@](O)(C#N)CO

1: C1-C2-C4-C5 -92°; C2-C4-C5-O6 53°; C4-C5-O6-H18 -38°; C4-C5-C9-O10 -62°; C5-C9-O10-H21 -59° | 0.00
2: C1-C2-C4-C5 -88°; C2-C4-C5-O6 56°; C4-C5-O6-H18 -48°; C4-C5-C9-O10 -178°; C5-C9-O10-H21 53° | 1.15
3: C1-C2-C4-C5 110°; C2-C4-C5-O6 -172°; C4-C5-O6-H18 163°; C4-C5-C9-O10 -170°; C5-C9-O10-H21 -78°; hydrogen bond O6-H···O10 2.20 Å | 1.26
4: C1-C2-C4-C5 -9°; C2-C4-C5-O6 64°; C4-C5-O6-H18 160°; C4-C5-C9-O10 -173°; C5-C9-O10-H21 -76°; hydrogen bond O6-H···O10 2.19 Å | 2.29
5: C1-C2-C4-C5 110°; C2-C4-C5-O6 -170°; C4-C5-O6-H18 168°; C4-C5-C9-O10 -170°; C5-C9-O10-H21 -177°; hydrogen bond O6-H···O10 2.17 Å | 2.69

## C=C(C)C[C@](O)(C#N)OC(F)(F)F

1: C1-C2-C4-C5 -106°; C2-C4-C5-O6 174°; C4-C5-O6-H21 -175°; C4-C5-O9-C10 165°; C5-O9-C10-F11 -83° | 0.00
2: C1-C2-C4-C5 -113°; C2-C4-C5-O6 -69°; C4-C5-O6-H21 -174°; C4-C5-O9-C10 164°; C5-O9-C10-F11 -83° | 0.79
3: C1-C2-C4-C5 120°; C2-C4-C5-O6 -163°; C4-C5-O6-H21 -171°; C4-C5-O9-C10 -81°; C5-O9-C10-F11 -77° | 0.85
4: C1-C2-C4-C5 7°; C2-C4-C5-O6 176°; C4-C5-O6-H21 -174°; C4-C5-O9-C10 166°; C5-O9-C10-F11 158° | 1.05
5: C1-C2-C4-C5 -9°; C2-C4-C5-O6 65°; C4-C5-O6-H21 -177°; C4-C5-O9-C10 165°; C5-O9-C10-F11 37° | 1.45

## C=C(C)C[C@](O)(C#N)[S@](C)=O

1: C1-C2-C4-C5 126°; C2-C4-C5-O6 -167°; C4-C5-O6-H19 162°; C4-C5-S9-C10 -51°; hydrogen bond O6-H···O11 2.00 Å | 0.00
2: C1-C2-C4-C5 -92°; C2-C4-C5-O6 56°; C4-C5-O6-H19 -33°; C4-C5-S9-C10 175° | 0.01
3: C1-C2-C4-C5 111°; C2-C4-C5-O6 74°; C4-C5-O6-H19 158°; C4-C5-S9-C10 -49°; hydrogen bond O6-H···O11 1.96 Å | 0.10
4: C1-C2-C4-C5 -9°; C2-C4-C5-O6 -172°; C4-C5-O6-H19 157°; C4-C5-S9-C10 -43°; hydrogen bond O6-H···O11 1.90 Å | 0.23
5: C1-C2-C4-C5 -81°; C2-C4-C5-O6 73°; C4-C5-O6-H19 160°; C4-C5-S9-C10 -50°; hydrogen bond O6-H···O11 1.99 Å | 0.88

## C=C(C)C[C@](O)(C#N)[N+](=O)[O-]

1: C1-C2-C4-C5 -94°; C2-C4-C5-O6 -56°; C4-C5-O6-H19 150°; C4-C5-N9-O10 49°; hydrogen bond O6-H···O11 2.02 Å | 0.00
2: C1-C2-C4-C5 96°; C2-C4-C5-O6 63°; C4-C5-O6-H19 159°; C4-C5-N9-O10 -140° | 0.58
3: C1-C2-C4-C5 110°; C2-C4-C5-O6 -168°; C4-C5-O6-H19 70°; C4-C5-N9-O10 94° | 1.15
4: C1-C2-C4-C5 -105°; C2-C4-C5-O6 57°; C4-C5-O6-H19 156°; C4-C5-N9-O10 -136° | 1.37
5: C1-C2-C4-C5 -88°; C2-C4-C5-O6 -176°; C4-C5-O6-H19 68°; C4-C5-N9-O10 96° | 1.81